Computed positions (Å), a relaxed molecule. Atoms in no particular order

atom	x (Å)	y (Å)	z (Å)
H1	1.895	0.298	0.433
H2	-1.206	-3.396	0.380
H3	0.930	1.714	0.881
H4	0.810	2.473	-2.733
C5	-1.371	-2.373	0.700
H6	-1.121	0.313	0.915
C7	0.641	2.349	-1.671
C8	0.587	1.006	-1.099
O9	-0.615	1.756	-1.328
C10	-0.144	-1.551	0.425
H11	0.708	0.161	-1.765
C12	0.914	0.764	0.348
O13	0.788	-1.959	-0.228
C14	-0.130	-0.132	0.979
Br15	0.210	-0.307	2.899
H16	0.939	3.176	-1.038
H17	-2.208	-1.947	0.145
H18	-1.627	-2.342	1.758

SMILES: CC(=O)[C@@H](Br)C[C@@H]1CO1